**Reaction enthalpies from bond strengths, calculated (gas phase, 298.15 K, bond dissociation enthalpies in kJ/mol, from a machine-learned potential, ±2 kJ/mol)**

COOC(=O)CC=O + Br (hydrogen bromide) → CBr (bromomethane) + O=CCC(=O)OO; broken C-O in COOC(=O)CC=O 315.1, Br-H in Br (hydrogen bromide) 364.7; formed C-Br in CBr (bromomethane) 293.5, O-H in O=CCC(=O)OO 405.2; ΔH 679.8 - 698.7 = -18.9 kJ/mol

COOC(=O)CCCO + CCl (chloromethane) → CO (methanol) + COOC(=O)CCCCl; broken O-C in COOC(=O)CCCO 401.0, C-Cl in CCl (chloromethane) 349.7; formed O-C in CO (methanol) 384.1, C-Cl in COOC(=O)CCCCl 359.0; ΔH 750.7 - 743.1 = 7.6 kJ/mol

COOC(=O)Cc1ccc(Cl)cc1 + ClCl (chlorine) → Cl (hydrogen chloride) + COOC(=O)C(Cl)c1ccc(Cl)cc1; broken H-C in COOC(=O)Cc1ccc(Cl)cc1 353.2, Cl-Cl in ClCl (chlorine) 242.0; formed H-Cl in Cl (hydrogen chloride) 431.1, C-Cl in COOC(=O)C(Cl)c1ccc(Cl)cc1 266.1; ΔH 595.2 - 697.2 = -102.0 kJ/mol